Computed bonds broken and formed (gas phase, 298.15 K, bond dissociation enthalpies in kcal/mol, machine-learned potential, ±0.5 kcal/mol)

C#CC1CCC(C#N)CC1 + F -> N#CC1CCC(F)CC1 + C#C; broken C-C in C#CC1CCC(C#N)CC1 124.1, F-H in F 136.3; formed C-F in N#CC1CCC(F)CC1 115.6, C-H in C#C 133.2; ΔH 260.4 - 248.8 = 11.6 kcal/mol